Reaction enthalpies from bond strengths, computed (gas phase, 298.15 K, bond dissociation enthalpies in kcal/mol, from a machine-learned potential, ±0.6 kcal/mol)

CC(C)(C)CC(=O)OCC(=O)O + hydrogen chloride (Cl) -> CC(C)(C)C(Cl)C(=O)OCC(=O)O + hydrogen ([H][H]): ΔH 18.1 kcal/mol
  broken: C-H in CC(C)(C)CC(=O)OCC(=O)O 95.4, Cl-H in hydrogen chloride (Cl) 103.0
  formed: C-Cl in CC(C)(C)C(Cl)C(=O)OCC(=O)O 76.2, H-H in hydrogen ([H][H]) 104.1

Nc1ccc(C(CO)CO)cc1 + ammonia (N) -> Nc1ccc(C(N)CO)cc1 + methanol (CO): ΔH 10.2 kcal/mol
  broken: C-C in Nc1ccc(C(CO)CO)cc1 75.7, N-H in ammonia (N) 107.2
  formed: C-N in Nc1ccc(C(N)CO)cc1 76.7, C-H in methanol (CO) 96.0

O=C1NC(=O)C(S)N1 + hydrogen fluoride (F) -> O=C1NC(=O)C(F)N1 + hydrogen sulfide (S): ΔH 6.1 kcal/mol
  broken: C-S in O=C1NC(=O)C(S)N1 58.2, F-H in hydrogen fluoride (F) 136.3
  formed: C-F in O=C1NC(=O)C(F)N1 97.5, S-H in hydrogen sulfide (S) 90.9